Computed conformers (isolated molecules, atoms numbered as in the SMILES, hydrogens last, machine-learned potential, ±0.004 eV):

C=C(SC)c1nnc(CSC)nc1N(C)CCCO:

| conformer | shape | energy above the lowest (eV) |
| --- | --- | --- |
| 1 | C1-C2-S3-C4 -142°; C1-C2-C5-N6 53°; N7-C8-C9-S10 -93°; C8-C9-S10-C11 74°; N12-C13-N14-C15 6° | 0.000 |
| 2 | C1-C2-S3-C4 -3°; C1-C2-C5-N6 -110°; N7-C8-C9-S10 -94°; C8-C9-S10-C11 73°; N12-C13-N14-C15 0° | 0.026 |
| 3 | C1-C2-S3-C4 153°; C1-C2-C5-N6 -106°; N7-C8-C9-S10 96°; C8-C9-S10-C11 76°; N12-C13-N14-C15 -1° | 0.039 |
| 4 | C1-C2-S3-C4 -145°; C1-C2-C5-N6 56°; N7-C8-C9-S10 97°; C8-C9-S10-C11 -73°; N12-C13-N14-C15 3° | 0.107 |
| 5 | C1-C2-S3-C4 129°; C1-C2-C5-N6 -62°; N7-C8-C9-S10 84°; C8-C9-S10-C11 69°; N12-C13-N14-C15 168° | 0.135 |

C=C(SCC=O)C1(CS[C@@]23CCCC[C@@H]2CCC3)CC1:

| conformer | shape | energy above the lowest (eV) |
| --- | --- | --- |
| 1 | C1-C2-S3-C4 121°; C2-S3-C4-C5 -67°; S3-C4-C5-O6 117°; C1-C2-C7-C8 109°; C2-C7-C8-S9 171°; S9 on C10 axial; C18 on C10 equatorial; C16 on C15 axial | 0.000 |
| 2 | C1-C2-S3-C4 122°; C2-S3-C4-C5 -69°; S3-C4-C5-O6 115°; C1-C2-C7-C8 126°; C2-C7-C8-S9 -49°; S9 on C10 equatorial; C18 on C10 axial; C16 on C15 equatorial | 0.006 |
| 3 | C1-C2-S3-C4 125°; C2-S3-C4-C5 -70°; S3-C4-C5-O6 116°; C1-C2-C7-C8 125°; C2-C7-C8-S9 -48°; S9 on C10 axial; C18 on C10 equatorial; C16 on C15 axial | 0.012 |
| 4 | C1-C2-S3-C4 128°; C2-S3-C4-C5 84°; S3-C4-C5-O6 20°; C1-C2-C7-C8 116°; C2-C7-C8-S9 -71°; S9 on C10 axial; C18 on C10 equatorial; C16 on C15 axial | 0.065 |
| 5 | C1-C2-S3-C4 0°; C2-S3-C4-C5 80°; S3-C4-C5-O6 138°; C1-C2-C7-C8 70°; C2-C7-C8-S9 56°; S9 on C10 axial; C18 on C10 equatorial; C16 on C15 axial | 0.118 |

C=C(SCC=O)C1(CS[C@@]23CCCC[C@H]2CCC3)CC1:

| conformer | shape | energy above the lowest (eV) |
| --- | --- | --- |
| 1 | C1-C2-S3-C4 -6°; C2-S3-C4-C5 -68°; S3-C4-C5-O6 130°; C1-C2-C7-C8 108°; C2-C7-C8-S9 -71°; S9 on C10 axial; C18 on C10 equatorial; C16 on C15 equatorial | 0.000 |
| 2 | C1-C2-S3-C4 -21°; C2-S3-C4-C5 -61°; S3-C4-C5-O6 132°; C1-C2-C7-C8 120°; C2-C7-C8-S9 -49°; S9 on C10 axial; C18 on C10 equatorial; C16 on C15 equatorial | 0.026 |
| 3 | C1-C2-S3-C4 21°; C2-S3-C4-C5 60°; S3-C4-C5-O6 -132°; C1-C2-C7-C8 -122°; C2-C7-C8-S9 47°; S9 on C10 axial; C18 on C10 equatorial; C16 on C15 equatorial | 0.034 |
| 4 | C1-C2-S3-C4 -66°; C2-S3-C4-C5 85°; S3-C4-C5-O6 -5°; C1-C2-C7-C8 120°; C2-C7-C8-S9 -60°; S9 on C10 axial; C18 on C10 equatorial; C16 on C15 equatorial | 0.167 |
| 5 | C1-C2-S3-C4 -58°; C2-S3-C4-C5 -87°; S3-C4-C5-O6 -11°; C1-C2-C7-C8 109°; C2-C7-C8-S9 -67°; S9 on C10 axial; C18 on C10 equatorial; C16 on C15 equatorial | 0.193 |

C=C(SCN)C1CC1:

| conformer | shape | energy above the lowest (eV) |
| --- | --- | --- |
| 1 | C1-C2-S3-C4 -4°; C2-S3-C4-N5 -73°; S3-C4-N5-H13 58°; C1-C2-C6-C7 97° | 0.000 |
| 2 | C1-C2-S3-C4 143°; C2-S3-C4-N5 -67°; S3-C4-N5-H13 61°; C1-C2-C6-C7 37° | 0.040 |
| 3 | C1-C2-S3-C4 147°; C2-S3-C4-N5 85°; S3-C4-N5-H13 60°; C1-C2-C6-C7 29° | 0.073 |
| 4 | C1-C2-S3-C4 -138°; C2-S3-C4-N5 180°; S3-C4-N5-H13 -58°; C1-C2-C6-C7 89° | 0.082 |
| 5 | C1-C2-S3-C4 135°; C2-S3-C4-N5 -66°; S3-C4-N5-H13 -175°; C1-C2-C6-C7 -94° | 0.087 |

19
C=C(SCN)C1CC1 conformer 1, 0.000 eV
C -0.601 -0.697 1.125
C 0.340 -0.354 0.239
S 1.279 1.135 0.256
C 0.554 2.051 1.654
N -0.755 2.624 1.457
C 0.732 -1.211 -0.912
C 0.120 -0.949 -2.264
C -0.224 -2.201 -1.508
H -1.092 -1.655 1.035
H -0.888 -0.074 1.958
H 1.271 2.845 1.850
H 0.546 1.392 2.520
H -1.422 1.907 1.207
H -0.733 3.281 0.689
H 1.778 -1.489 -0.922
H 0.756 -1.026 -3.132
H -0.633 -0.176 -2.309
H -1.214 -2.266 -1.084
H 0.184 -3.137 -1.858

19
C=C(SCN)C1CC1 conformer 2, 0.040 eV
C 1.244 -1.510 1.120
C 0.659 -0.675 0.255
S 0.778 -1.018 -1.477
C -0.872 -0.480 -2.046
N -2.004 -1.252 -1.598
C -0.015 0.586 0.671
C 0.541 1.413 1.794
C 0.638 1.907 0.376
H 1.276 -1.271 2.174
H 1.710 -2.426 0.787
H -1.004 0.561 -1.763
H -0.805 -0.526 -3.131
H -2.066 -1.236 -0.588
H -1.892 -2.221 -1.864
H -1.096 0.578 0.592
H -0.161 1.899 2.455
H 1.451 1.072 2.263
H 0.009 2.731 0.076
H 1.608 1.868 -0.097

19
C=C(SCN)C1CC1 conformer 3, 0.073 eV
C -1.807 -0.676 -1.532
C -0.952 -0.085 -0.691
S -0.964 1.683 -0.597
C -0.551 1.994 1.160
N 0.841 2.031 1.531
C 0.061 -0.832 0.103
C 0.628 -2.125 -0.405
C 1.488 -0.891 -0.377
H -1.777 -1.745 -1.688
H -2.540 -0.101 -2.078
H -1.076 1.253 1.758
H -1.002 2.962 1.366
H 1.315 2.766 1.024
H 1.295 1.166 1.271
H -0.068 -0.772 1.177
H 0.830 -2.901 0.316
H 0.298 -2.473 -1.371
H 1.699 -0.411 -1.321
H 2.282 -0.842 0.354

19
C=C(SCN)C1CC1 conformer 4, 0.082 eV
C -1.079 -1.367 1.641
C -0.553 -0.889 0.508
S 0.925 -1.631 -0.120
C 1.918 -0.177 -0.646
N 3.186 -0.584 -1.194
C -1.171 0.175 -0.322
C -0.855 1.624 -0.030
C -2.229 1.083 0.232
H -2.050 -1.036 1.983
H -0.558 -2.110 2.225
H 1.361 0.382 -1.392
H 2.081 0.460 0.220
H 3.714 -1.119 -0.518
H 3.054 -1.170 -2.007
H -1.256 -0.076 -1.371
H -0.232 1.819 0.831
H -0.711 2.290 -0.867
H -2.522 0.953 1.262
H -3.026 1.374 -0.434

C=C(Sc1cc(Br)[nH]c1Br)C1CCCC1:

| conformer | shape | energy above the lowest (eV) |
| --- | --- | --- |
| 1 | C1-C2-S3-C4 12°; C2-S3-C4-C5 -97°; C1-C2-C11-C12 129° | 0.000 |
| 2 | C1-C2-S3-C4 8°; C2-S3-C4-C5 -94°; C1-C2-C11-C12 -108° | 0.007 |
| 3 | C1-C2-S3-C4 138°; C2-S3-C4-C5 -62°; C1-C2-C11-C12 -3° | 0.014 |
| 4 | C1-C2-S3-C4 145°; C2-S3-C4-C5 115°; C1-C2-C11-C12 -4° | 0.020 |
| 5 | C1-C2-S3-C4 -137°; C2-S3-C4-C5 72°; C1-C2-C11-C12 11° | 0.022 |

C=C(Sc1ccc(CO)nc1Cl)c1nonc1OC:

| conformer | shape | energy above the lowest (eV) |
| --- | --- | --- |
| 1 | C1-C2-S3-C4 -140°; C2-S3-C4-C5 38°; C6-C7-C8-O9 -176°; C7-C8-O9-H26 -7°; C1-C2-C13-N14 35°; hydrogen bond O9-H···N10 2.00 Å | 0.000 |
| 2 | C1-C2-S3-C4 131°; C2-S3-C4-C5 112°; C6-C7-C8-O9 -177°; C7-C8-O9-H26 -3°; C1-C2-C13-N14 165°; hydrogen bond O9-H···N10 2.00 Å | 0.007 |
| 3 | C1-C2-S3-C4 129°; C2-S3-C4-C5 112°; C6-C7-C8-O9 176°; C7-C8-O9-H26 5°; C1-C2-C13-N14 167°; hydrogen bond O9-H···N10 2.00 Å | 0.007 |
| 4 | C1-C2-S3-C4 128°; C2-S3-C4-C5 112°; C6-C7-C8-O9 173°; C7-C8-O9-H26 9°; C1-C2-C13-N14 168°; hydrogen bond O9-H···N10 2.01 Å | 0.007 |